# Bond strengths of CC(CN)OC(=O)CC1CO1 (computed, isolated molecules, 298.15 K, ±2 kJ/mol)

bond	radicals formed	bond dissociation enthalpy (kJ/mol)
C-C	methyl radical ([CH3]) + NC[CH]OC(=O)CC1CO1	380
C-C	C[CH]OC(=O)CC1CO1 + [CH2]N	347
C-N	[CH2]C(C)OC(=O)CC1CO1 + amino radical ([NH2])	367
C-O	C[CH]CN + [O]C(=O)CC1CO1	389
C-O	CC([O])CN + O=[C]CC1CO1	423
C-C	CC(CN)O[C]=O + [CH2]C1CO1	377
C-C	[CH2]C(=O)OC(C)CN + [CH]1CO1	385
C-H	[CH2]C(CN)OC(=O)CC1CO1 + hydrogen atom ([H])	429
C-H	C[C](CN)OC(=O)CC1CO1 + hydrogen atom ([H])	416
C-H	CC([CH]N)OC(=O)CC1CO1 + hydrogen atom ([H])	380
N-H	CC(C[NH])OC(=O)CC1CO1 + hydrogen atom ([H])	422
C-H	CC(CN)OC(=O)[CH]C1CO1 + hydrogen atom ([H])	390
C-H	CC(CN)OC(=O)C[C]1CO1 + hydrogen atom ([H])	429
C-H	CC(CN)OC(=O)CC1[CH]O1 + hydrogen atom ([H])	436